Proton affinities (calculated, gas phase, 298.15 K, from a machine-learned potential, ±0.5 kcal/mol)

**CC(=O)OC(=O)CB(O)O**

| ion formed | atom | proton affinity (kcal/mol) |
| --- | --- | --- |
| CC(=O)OC(=[OH+])CB(O)O | O | 203.2 |
| CC(=[OH+])OC(=O)CB(O)O | O | 202.1 |

**FC(F)C1(Cl)NCCC1CNc1ccc2cnnnc2c1**

| ion formed | atom | proton affinity (kcal/mol) |
| --- | --- | --- |
| FC(F)C1(Cl)NCCC1CNc1ccc2c[nH+]nnc2c1 | N | 233.2 |
| FC(F)C1(Cl)NCCC1CNc1ccc2cn[nH+]nc2c1 | N | 232.4 |
| FC(F)C1(Cl)NCCC1CNc1ccc2cnn[nH+]c2c1 | N | 229.1 |
| FC(F)C1(Cl)NCCC1C[NH2+]c1ccc2cnnnc2c1 | N | 211.4 |
| FC(F)C1(Cl)[NH2+]CCC1CNc1ccc2cnnnc2c1 | N | 210.2 |

**C#CCNCCc1ccccc1**

| ion formed | atom | proton affinity (kcal/mol) |
| --- | --- | --- |
| C#CC[NH2+]CCc1ccccc1 | N | 226.6 |